A relaxed molecule: computed positions (pm); atoms in the order of the SMILES, hydrogens last

**C#Cc1cc(COC)on1**

{"atoms": ["C", "C", "C", "C", "C", "C", "O", "C", "O", "N", "H", "H", "H", "H", "H", "H", "H"],
 "positions": [[216.5, -296.9, 294.0], [134.9, -242.6, 223.9], [42.2, -174.5, 140.0], [64.6, -56.0, 64.3], [-54.5, -35.2, 3.9], [-104.5, 69.2, -89.1], [0.3, 158.9, -113.6], [-40.0, 261.8, -201.4], [-142.2, -131.0, 38.6], [-80.4, -220.2, 125.6], [287.3, -346.0, 356.1], [154.0, 2.7, 56.6], [-190.6, 120.3, -44.2], [-138.9, 22.3, -182.1], [-123.1, 319.0, -159.2], [45.4, 327.3, -215.4], [-70.7, 221.0, -298.1]]}